Distorted molecules: computed positions (Å) and forces (kcal/mol/Å, ±0.2); atoms in the order of the SMILES, hydrogens last

**CC(=O)C[C@H]1C[C@@H]1c1ccc(F)cc1**

Energy above the relaxed shape: 26.8 kcal/mol

Positions:
C1 -3.851 1.874 0.275
C2 -2.409 1.448 0.388
O3 -1.616 2.036 -0.013
C4 -2.153 0.138 1.108
C5 -0.705 -0.248 1.138
C6 -0.316 -1.693 1.293
C7 -0.113 -0.987 -0.023
C8 1.259 -0.652 -0.501
C9 1.572 0.659 -0.862
C10 2.838 0.985 -1.335
C11 3.782 -0.021 -1.440
F12 5.011 0.287 -1.894
C13 3.509 -1.330 -1.090
C14 2.238 -1.637 -0.619
H15 -3.914 2.841 -0.215
H16 -4.306 1.927 1.264
H17 -4.411 1.134 -0.297
H18 -2.564 0.230 2.118
H19 -2.749 -0.639 0.619
H20 -0.048 0.474 1.603
H21 0.566 -1.913 1.877
H22 -1.106 -2.426 1.361
H23 -0.816 -1.254 -0.804
H24 0.815 1.427 -0.761
H25 3.097 1.995 -1.614
H26 4.280 -2.082 -1.183
H27 2.005 -2.654 -0.335

Forces:
C1 -17.6 -4.7 4.4
C2 -296.9 -219.0 149.3
O3 324.8 239.6 -163.6
C4 -8.4 -15.3 9.6
C5 -1.6 0.9 0.0
C6 1.0 0.9 0.0
C7 0.7 -0.4 -0.2
C8 -1.2 -0.6 0.3
C9 0.1 0.4 0.0
C10 0.2 0.1 -0.2
C11 -0.2 0.7 -0.1
F12 -0.2 -0.1 0.1
C13 0.9 -1.0 -0.1
C14 0.3 0.2 -0.1
H15 0.6 0.1 -0.1
H16 -1.6 0.4 -0.2
H17 -1.4 0.3 -0.2
H18 0.3 -1.2 0.5
H19 0.2 -1.2 0.8
H20 0.6 -0.3 0.2
H21 -0.2 -0.1 -0.4
H22 -0.1 0.1 0.0
H23 -0.2 0.0 -0.3
H24 0.6 -0.4 -0.2
H25 0.1 0.0 0.0
H26 -0.5 0.5 0.0
H27 -0.2 -0.1 0.1

**OC(O)(CF)CCF**

Energy above the relaxed shape: 129.9 kcal/mol

Positions:
O1 -0.167 -1.584 -0.516
C2 -0.363 -0.420 0.177
O3 -1.550 0.160 -0.152
C4 -0.546 -0.705 1.588
F5 -1.438 -1.882 1.760
C6 0.785 0.768 0.138
C7 0.901 0.800 -1.333
F8 -0.116 1.678 -2.006
H9 -0.965 -2.144 -0.441
H10 -1.576 0.772 -0.912
H11 -0.742 0.105 2.374
H12 0.415 -1.275 1.919
H13 1.969 0.120 0.398
H14 0.640 1.527 0.493
H15 1.255 0.086 -1.888
H16 1.958 1.547 -1.665

Forces:
O1 26.6 -6.2 -22.8
C2 -14.8 58.9 44.7
O3 -54.9 34.2 -31.0
C4 48.8 -94.1 103.0
F5 5.6 49.9 -5.7
C6 115.7 -475.9 -206.8
C7 71.6 238.4 -8.7
F8 21.1 -50.8 27.3
H9 12.4 17.5 6.1
H10 14.8 -16.2 8.7
H11 -7.6 -25.5 -38.4
H12 -27.8 34.8 -8.4
H13 -84.0 53.6 -6.8
H14 -69.6 331.2 174.5
H15 3.7 -113.7 -66.0
H16 -61.5 -35.9 30.4

**Cc1ccc(-c2cccc(CC(F)(F)F)c2)cc1**

Energy above the relaxed shape: 49.3 kcal/mol

Positions:
C1 -3.479 -1.475 3.761
C2 -2.577 -0.946 2.599
C3 -1.205 -1.170 2.629
C4 -0.411 -0.616 1.562
C5 -0.975 0.123 0.541
C6 -0.152 0.600 -0.492
C7 -0.359 1.852 -1.101
C8 0.466 2.378 -2.082
C9 1.458 1.642 -2.576
C10 1.733 0.420 -2.021
C11 2.959 -0.431 -2.583
C12 4.091 -0.249 -1.744
F13 3.952 -0.741 -0.533
F14 5.192 -1.008 -2.302
F15 4.513 0.951 -1.733
C16 0.832 -0.171 -1.016
C17 -2.451 0.328 0.542
C18 -3.202 -0.246 1.558
H19 -2.995 -2.399 4.255
H20 -4.385 -1.869 3.344
H21 -3.696 -0.658 4.433
H22 -0.770 -1.676 3.419
H23 0.637 -0.830 1.705
H24 -1.263 2.557 -0.780
H25 0.202 3.459 -2.475
H26 2.124 2.091 -3.412
H27 3.216 -0.187 -3.607
H28 2.687 -1.518 -2.601
H29 1.067 -1.094 -0.674
H30 -2.851 0.863 -0.192
H31 -4.273 -0.031 1.606

Forces:
C1 44.4 -29.6 -18.5
C2 -19.2 -24.9 35.9
C3 -25.2 48.7 -69.5
C4 -21.4 -26.6 48.2
C5 -81.6 -17.7 41.3
C6 -3.6 42.8 -46.0
C7 -52.4 52.3 21.3
C8 -80.4 82.7 8.4
C9 85.8 3.7 -58.1
C10 -1.3 -67.9 3.9
C11 -96.9 -19.8 -13.5
C12 78.8 -73.7 -17.8
F13 -3.8 5.6 18.3
F14 -32.7 19.5 15.7
F15 17.7 57.8 16.3
C16 68.4 75.5 -70.6
C17 95.0 -64.3 78.0
C18 8.8 21.0 -8.2
H19 -12.6 41.4 -9.0
H20 -15.5 1.4 -4.8
H21 -0.6 -2.4 10.6
H22 19.1 -21.5 30.3
H23 6.6 9.0 -15.8
H24 47.5 -41.3 -8.8
H25 16.5 -56.2 16.4
H26 -24.9 -23.5 35.7
H27 -0.9 9.0 0.3
H28 5.5 21.5 4.5
H29 11.0 -63.1 24.3
H30 -39.2 48.1 -67.9
H31 7.4 -7.4 -1.0

**C#CCC(=O)/C=C(\O)P(C)C**

Energy above the relaxed shape: 91.3 kcal/mol

Positions:
C1 3.293 2.060 0.604
C2 2.167 2.477 0.380
C3 0.711 2.930 0.351
C4 -0.406 1.987 0.278
O5 -1.511 2.490 0.177
C6 -0.074 0.607 0.366
C7 -1.082 -0.271 0.300
O8 -2.280 0.123 0.204
P9 -0.901 -2.170 0.629
C10 0.931 -2.245 0.058
C11 -1.906 -2.758 -0.949
H12 4.168 1.656 0.765
H13 0.711 3.534 -0.652
H14 0.534 3.725 1.035
H15 0.805 0.201 0.343
H16 -2.431 1.181 0.193
H17 0.867 -1.925 -0.865
H18 0.964 -3.424 -0.213
H19 1.489 -1.927 0.643
H20 -2.752 -2.280 -0.805
H21 -1.473 -2.198 -1.821
H22 -1.864 -3.778 -1.016

Forces:
C1 -122.3 48.9 -25.2
C2 -13.4 -13.3 28.3
C3 80.1 49.1 -77.3
C4 48.1 -20.2 11.0
O5 -47.0 4.0 -2.1
C6 -96.2 40.2 -9.4
C7 6.8 -51.4 18.8
O8 -94.6 36.5 -6.4
P9 7.7 29.1 -28.2
C10 -264.1 -238.8 -148.5
C11 135.5 58.8 -0.7
H12 91.1 -37.2 14.0
H13 -10.4 -23.2 32.9
H14 -2.9 7.7 22.5
H15 122.5 -28.8 3.7
H16 33.3 -44.2 -1.0
H17 10.6 59.1 -102.5
H18 14.9 54.7 30.6
H19 215.4 113.6 214.6
H20 -106.9 33.1 19.5
H21 -1.0 -23.5 12.0
H22 -7.2 -54.2 -6.7